Tautomers (calculated, isolated molecules, 298.15 K, ±1.4 kJ/mol):

{"tautomer_a": "C=C(O)C=[N+]([O-])O", "tautomer_b": "CC(O)=C[N+](=O)[O-]", "delta_h_a_to_b_kj_per_mol": -67.4, "delta_g_a_to_b_kj_per_mol": -66.7, "b_at_equilibrium": ">99"}
{"tautomer_a": "CC(O)=C=[N+]([O-])O", "tautomer_b": "CC(O)=C[N+](=O)[O-]", "delta_h_a_to_b_kj_per_mol": -193.9, "delta_g_a_to_b_kj_per_mol": -186.5, "b_at_equilibrium": ">99"}
{"tautomer_a": "C=C(O)C[N+](=O)[O-]", "tautomer_b": "CC(O)=C[N+](=O)[O-]", "delta_h_a_to_b_kj_per_mol": -43.2, "delta_g_a_to_b_kj_per_mol": -41.4, "b_at_equilibrium": ">99"}
{"tautomer_a": "CC(=O)C=[N+]([O-])O", "tautomer_b": "CC(O)=C[N+](=O)[O-]", "delta_h_a_to_b_kj_per_mol": -18.3, "delta_g_a_to_b_kj_per_mol": -16.4, "b_at_equilibrium": ">99"}
{"tautomer_a": "CSC(O)=C=[N+]([O-])O", "tautomer_b": "CSC(=O)C[N+](=O)[O-]", "delta_h_a_to_b_kj_per_mol": -221.8, "delta_g_a_to_b_kj_per_mol": -227.1, "b_at_equilibrium": ">99"}
{"tautomer_a": "CSC(=O)C=[N+]([O-])O", "tautomer_b": "CSC(=O)C[N+](=O)[O-]", "delta_h_a_to_b_kj_per_mol": -16.2, "delta_g_a_to_b_kj_per_mol": -21.6, "b_at_equilibrium": ">99"}
{"tautomer_a": "CSC(O)=C[N+](=O)[O-]", "tautomer_b": "CSC(=O)C[N+](=O)[O-]", "delta_h_a_to_b_kj_per_mol": -25.2, "delta_g_a_to_b_kj_per_mol": -30.4, "b_at_equilibrium": ">99"}